Proton affinities, computed (gas phase, 298.15 K, from a machine-learned potential, ±0.5 kcal/mol)

**C#Cc1cscc1C(=O)O**

ion formed	atom	proton affinity (kcal/mol)
C#Cc1cscc1C(O)=[OH+]	O	206.0
C#Cc1cscc1C(=O)[OH2+]	O	183.3

**C#Cc1cscc1C(=O)OC**

ion formed	atom	proton affinity (kcal/mol)
C#Cc1cscc1C(=[OH+])OC	O	211.0